## Conformers (calculated, gas phase, atoms numbered as in the SMILES, hydrogens last, ±0.004 eV)

### COC(=O)n1nc([C@H](OC)c2nnno2)nc1O

conformer: shape | relative energy (eV)
1: C1-O2-C3-O4 0°; O2-C3-N5-N6 0°; N6-C7-C8-O9 110°; C7-C8-O9-C10 84°; C7-C8-C11-N12 -101°; hydrogen bond O18-H···O4 1.82 Å | 0.000
2: C1-O2-C3-O4 1°; O2-C3-N5-N6 0°; N6-C7-C8-O9 -120°; C7-C8-O9-C10 64°; C7-C8-C11-N12 -99°; hydrogen bond O18-H···O4 1.83 Å | 0.019
3: C1-O2-C3-O4 0°; O2-C3-N5-N6 0°; N6-C7-C8-O9 -108°; C7-C8-O9-C10 170°; C7-C8-C11-N12 -94°; hydrogen bond O18-H···O4 1.83 Å | 0.021
4: C1-O2-C3-O4 0°; O2-C3-N5-N6 -1°; N6-C7-C8-O9 -112°; C7-C8-O9-C10 67°; C7-C8-C11-N12 -99° | 0.205
5: C1-O2-C3-O4 0°; O2-C3-N5-N6 -179°; N6-C7-C8-O9 -107°; C7-C8-O9-C10 69°; C7-C8-C11-N12 -95° | 0.234

### C[C@H](N)[C@]1(B(O)O)CS[C@@H]([N+](=O)[O-])C1

1: C1-C2-N3-H19 55°; C1-C2-C4-B5 55°; C2-C4-B5-O6 -111°; C4-B5-O6-H21 -179°; C4-B5-O7-H22 177°; hydrogen bond N3-H···O7 2.22 Å | 0.000
2: C1-C2-N3-H19 -72°; C1-C2-C4-B5 172°; C2-C4-B5-O6 -115°; C4-B5-O6-H21 -179°; C4-B5-O7-H22 177° | 0.117
3: C1-C2-N3-H19 -59°; C1-C2-C4-B5 50°; C2-C4-B5-O6 55°; C4-B5-O6-H21 178°; C4-B5-O7-H22 -178° | 0.119
4: C1-C2-N3-H19 -74°; C1-C2-C4-B5 49°; C2-C4-B5-O6 -118°; C4-B5-O6-H21 -179°; C4-B5-O7-H22 180° | 0.167
5: C1-C2-N3-H19 61°; C1-C2-C4-B5 175°; C2-C4-B5-O6 -121°; C4-B5-O6-H21 -180°; C4-B5-O7-H22 -179° | 0.181

### C[C@H](N)[C@@]1(B(O)O)CS[C@H]([N+](=O)[O-])C1

1: C1-C2-N3-H19 161°; C1-C2-C4-B5 62°; C2-C4-B5-O6 -145°; C4-B5-O6-H21 -175°; C4-B5-O7-H22 -6°; hydrogen bond O7-H···N3 1.89 Å | 0.000
2: C1-C2-N3-H19 85°; C1-C2-C4-B5 -59°; C2-C4-B5-O6 -41°; C4-B5-O6-H21 -176°; C4-B5-O7-H22 16° | 0.094
3: C1-C2-N3-H19 178°; C1-C2-C4-B5 73°; C2-C4-B5-O6 -75°; C4-B5-O6-H21 -178°; C4-B5-O7-H22 180° | 0.198
4: C1-C2-N3-H19 152°; C1-C2-C4-B5 -62°; C2-C4-B5-O6 134°; C4-B5-O6-H21 14°; C4-B5-O7-H22 -5° | 0.286
5: C1-C2-N3-H19 -75°; C1-C2-C4-B5 47°; C2-C4-B5-O6 -120°; C4-B5-O6-H21 -179°; C4-B5-O7-H22 -180° | 0.293

### O=[N+]([O-])c1cccc(/C=C/CF)c1

1: O1-N2-C4-C5 -2°; C7-C8-C9-C10 171°; C9-C10-C11-F12 0° | 0.000
2: O1-N2-C4-C5 180°; C7-C8-C9-C10 -16°; C9-C10-C11-F12 -1° | 0.017